## Computed effects of one substituent (gas phase, 298.15 K, ±0.5 kcal/mol)

### Bond dissociation enthalpy

{"substituent": "methoxycarbonyl", "molecule": "C=CN1CCOC(C(=O)OC)C1", "product": "C=CN1[CH]COC(C(=O)OC)C1 + [H]", "bond_dissociation_enthalpy_kcal_per_mol": 93.2}
{"substituent": "methoxy", "molecule": "C=CN1CCOC(OC)C1", "product": "C=CN1[CH]COC(OC)C1 + [H]", "bond_dissociation_enthalpy_kcal_per_mol": 91.8}
{"substituent": "mercapto", "molecule": "C=CN1CCOC(S)C1", "product": "C=CN1[CH]COC(S)C1 + [H]", "bond_dissociation_enthalpy_kcal_per_mol": 93.2}
{"substituent": "H", "molecule": "C=CN1CCOCC1", "product": "C=CN1[CH]COCC1 + [H]", "bond_dissociation_enthalpy_kcal_per_mol": 92.2}
{"substituent": "acetyl", "molecule": "C=CN1CCOC(C(C)=O)C1", "product": "C=CN1[CH]COC(C(C)=O)C1 + [H]", "bond_dissociation_enthalpy_kcal_per_mol": 92.8}
{"substituent": "dimethylamino", "molecule": "C=CN1CCOC(N(C)C)C1", "product": "C=CN1[CH]COC(N(C)C)C1 + [H]", "bond_dissociation_enthalpy_kcal_per_mol": 92.8}
{"substituent": "amino", "molecule": "C=CN1CCOC(N)C1", "product": "C=CN1[CH]COC(N)C1 + [H]", "bond_dissociation_enthalpy_kcal_per_mol": 92.2}
{"substituent": "methyl", "molecule": "C=CN1CCOC(C)C1", "product": "C=CN1[CH]COC(C)C1 + [H]", "bond_dissociation_enthalpy_kcal_per_mol": 92.2}
{"substituent": "methylthio", "molecule": "C=CN1CCOC(SC)C1", "product": "C=CN1[CH]COC(SC)C1 + [H]", "bond_dissociation_enthalpy_kcal_per_mol": 92.6}
{"substituent": "chloro", "molecule": "C=CN1CCOC(Cl)C1", "product": "C=CN1[CH]COC(Cl)C1 + [H]", "bond_dissociation_enthalpy_kcal_per_mol": 92.1}
{"substituent": "ethyl", "molecule": "C=CN1CCOC(CC)C1", "product": "C=CN1[CH]COC(CC)C1 + [H]", "bond_dissociation_enthalpy_kcal_per_mol": 92.6}
{"substituent": "aminomethyl", "molecule": "C=CN1CCOC(CN)C1", "product": "C=CN1[CH]COC(CN)C1 + [H]", "bond_dissociation_enthalpy_kcal_per_mol": 92.0}
{"substituent": "bromo", "molecule": "C=CN1CCOC(Br)C1", "product": "C=CN1[CH]COC(Br)C1 + [H]", "bond_dissociation_enthalpy_kcal_per_mol": 92.0}
{"substituent": "tert-butyl", "molecule": "C=CN1CCOC(C(C)(C)C)C1", "product": "C=CN1[CH]COC(C(C)(C)C)C1 + [H]", "bond_dissociation_enthalpy_kcal_per_mol": 92.0}
{"substituent": "cyclopropyl", "molecule": "C=CN1CCOC(C2CC2)C1", "product": "C=CN1[CH]COC(C2CC2)C1 + [H]", "bond_dissociation_enthalpy_kcal_per_mol": 92.2}
{"substituent": "benzyl", "molecule": "C=CN1CCOC(Cc2ccccc2)C1", "product": "C=CN1[CH]COC(Cc2ccccc2)C1 + [H]", "bond_dissociation_enthalpy_kcal_per_mol": 92.1}
{"substituent": "hydroxymethyl", "molecule": "C=CN1CCOC(CO)C1", "product": "C=CN1[CH]COC(CO)C1 + [H]", "bond_dissociation_enthalpy_kcal_per_mol": 92.8}
{"substituent": "carbamoyl", "molecule": "C=CN1CCOC(C(N)=O)C1", "product": "C=CN1[CH]COC(C(N)=O)C1 + [H]", "bond_dissociation_enthalpy_kcal_per_mol": 92.2}
{"substituent": "formyl", "molecule": "C=CN1CCOC(C=O)C1", "product": "C=CN1[CH]COC(C=O)C1 + [H]", "bond_dissociation_enthalpy_kcal_per_mol": 92.3}
{"substituent": "acetoxy", "molecule": "C=CN1CCOC(OC(C)=O)C1", "product": "C=CN1[CH]COC(OC(C)=O)C1 + [H]", "bond_dissociation_enthalpy_kcal_per_mol": 92.8}
{"substituent": "ethynyl", "molecule": "C#CC1CN(C=C)CCO1", "product": "C#CC1CN(C=C)[CH]CO1 + [H]", "bond_dissociation_enthalpy_kcal_per_mol": 92.5}
{"substituent": "nitro", "molecule": "C=CN1CCOC([N+](=O)[O-])C1", "product": "C=CN1[CH]COC([N+](=O)[O-])C1 + [H]", "bond_dissociation_enthalpy_kcal_per_mol": 93.2}
{"substituent": "trifluoromethyl", "molecule": "C=CN1CCOC(C(F)(F)F)C1", "product": "C=CN1[CH]COC(C(F)(F)F)C1 + [H]", "bond_dissociation_enthalpy_kcal_per_mol": 92.6}
{"substituent": "phenyl", "molecule": "C=CN1CCOC(c2ccccc2)C1", "product": "C=CN1[CH]COC(c2ccccc2)C1 + [H]", "bond_dissociation_enthalpy_kcal_per_mol": 92.2}
{"substituent": "acetamido", "molecule": "C=CN1CCOC(NC(C)=O)C1", "product": "C=CN1[CH]COC(NC(C)=O)C1 + [H]", "bond_dissociation_enthalpy_kcal_per_mol": 92.4}
{"substituent": "hydroxy", "molecule": "C=CN1CCOC(O)C1", "product": "C=CN1[CH]COC(O)C1 + [H]", "bond_dissociation_enthalpy_kcal_per_mol": 92.3}
{"substituent": "isopropyl", "molecule": "C=CN1CCOC(C(C)C)C1", "product": "C=CN1[CH]COC(C(C)C)C1 + [H]", "bond_dissociation_enthalpy_kcal_per_mol": 92.1}
{"substituent": "carboxy", "molecule": "C=CN1CCOC(C(=O)O)C1", "product": "C=CN1[CH]COC(C(=O)O)C1 + [H]", "bond_dissociation_enthalpy_kcal_per_mol": 92.9}
{"substituent": "cyano", "molecule": "C=CN1CCOC(C#N)C1", "product": "C=CN1[CH]COC(C#N)C1 + [H]", "bond_dissociation_enthalpy_kcal_per_mol": 92.7}
{"substituent": "fluoro", "molecule": "C=CN1CCOC(F)C1", "product": "C=CN1[CH]COC(F)C1 + [H]", "bond_dissociation_enthalpy_kcal_per_mol": 92.2}
{"substituent": "vinyl", "molecule": "C=CC1CN(C=C)CCO1", "product": "C=CC1CN(C=C)[CH]CO1 + [H]", "bond_dissociation_enthalpy_kcal_per_mol": 92.3}
{"substituent": "methylsulfonyl", "molecule": "C=CN1CCOC(S(C)(=O)=O)C1", "product": "C=CN1[CH]COC(S(C)(=O)=O)C1 + [H]", "bond_dissociation_enthalpy_kcal_per_mol": 92.0}

### Proton affinity

{"substituent": "H", "molecule": "O=C(CO)Cc1ccc(Cl)cc1", "product": "OCC(=[OH+])Cc1ccc(Cl)cc1", "proton_affinity_kcal_per_mol": 199.9}
{"substituent": "methoxycarbonyl", "molecule": "COC(=O)C(O)C(=O)Cc1ccc(Cl)cc1", "product": "COC(=O)C(O)C(=[OH+])Cc1ccc(Cl)cc1", "proton_affinity_kcal_per_mol": 202.5}
{"substituent": "isopropenyl", "molecule": "C=C(C)C(O)C(=O)Cc1ccc(Cl)cc1", "product": "C=C(C)C(O)C(=[OH+])Cc1ccc(Cl)cc1", "proton_affinity_kcal_per_mol": 202.4}
{"substituent": "bromo", "molecule": "O=C(Cc1ccc(Cl)cc1)C(O)Br", "product": "OC(Br)C(=[OH+])Cc1ccc(Cl)cc1", "proton_affinity_kcal_per_mol": 193.4}
{"substituent": "cyanomethyl", "molecule": "N#CCC(O)C(=O)Cc1ccc(Cl)cc1", "product": "N#CCC(O)C(=[OH+])Cc1ccc(Cl)cc1", "proton_affinity_kcal_per_mol": 192.8}
{"substituent": "silyl", "molecule": "O=C(Cc1ccc(Cl)cc1)C(O)[SiH3]", "product": "OC([SiH3])C(=[OH+])Cc1ccc(Cl)cc1", "proton_affinity_kcal_per_mol": 203.2}

{"substituent": "H", "molecule": "CCC(C)=S", "product": "CCC(C)=[SH+]", "proton_affinity_kcal_per_mol": 203.3}
{"substituent": "methoxymethyl", "molecule": "CCC(=S)CCOC", "product": "CCC(=[SH+])CCOC", "proton_affinity_kcal_per_mol": 210.2}
{"substituent": "bromo", "molecule": "CCC(=S)CBr", "product": "CCC(=[SH+])CBr", "proton_affinity_kcal_per_mol": 197.8}
{"substituent": "2-oxopropyl", "molecule": "CCC(=S)CCC(C)=O", "product": "CCC(=[SH+])CCC(C)=O", "proton_affinity_kcal_per_mol": 208.9}
{"substituent": "propargyl", "molecule": "C#CCCC(=S)CC", "product": "C#CCCC(=[SH+])CC", "proton_affinity_kcal_per_mol": 205.9}
{"substituent": "carbamoyl", "molecule": "CCC(=S)CC(N)=O", "product": "CCC(=[SH+])CC(N)=O", "proton_affinity_kcal_per_mol": 202.4}
{"substituent": "4-methoxyphenyl", "molecule": "CCC(=S)Cc1ccc(OC)cc1", "product": "CCC(=[SH+])Cc1ccc(OC)cc1", "proton_affinity_kcal_per_mol": 210.1}
{"substituent": "2-furyl", "molecule": "CCC(=S)Cc1ccco1", "product": "CCC(=[SH+])Cc1ccco1", "proton_affinity_kcal_per_mol": 206.2}